Electron affinities of radicals, calculated (gas phase, 298.15 K, ±0.5 kcal/mol)

radical: anion; electron affinity (kcal/mol)
- [NH]CCSCC(F)(F)F: [NH-]CCSCC(F)(F)F; 33.7
- [NH]CN1CCCO1: [NH-]CN1CCCO1; 28.4